**Proton affinities (computed, gas phase, 298.15 K, from a machine-learned potential, ±1.8 kJ/mol)**

C=Cc1nsc(CC)n1:

| ion formed | atom | proton affinity (kJ/mol) |
| --- | --- | --- |
| C=Cc1nsc(CC)[nH+]1 | N | 900.2 |
| C=Cc1nc(CC)s[nH+]1 | N | 889.9 |

O=C(Cl)CCl:

| ion formed | atom | proton affinity (kJ/mol) |
| --- | --- | --- |
| [OH+]=C(Cl)CCl | O | 730.8 |